## Geometry, computed (gas phase, Å, at the energy minimum)

### O=S(=O)(Nc1cnncc1Br)[C@@H]1C[C@@H]2CCCS[C@H]21, C11H14BrN3O2S2

33
O=S(=O)(Nc1cnncc1Br)[C@@H]1C[C@@H]2CCCS[C@H]21
H -0.06 -2.08 1.37
C 0.31 3.14 1.58
Br -1.73 3.27 -2.01
H -1.81 -3.48 0.36
C -1.26 -3.42 -0.58
N -1.71 4.16 2.00
C -2.03 4.02 0.72
N 0.91 2.31 -0.66
S 2.07 1.21 -0.24
N -0.53 3.71 2.43
O 2.59 0.75 -1.49
H 0.56 2.16 -1.60
H 0.82 -3.43 -1.21
C 1.15 -0.09 0.52
H -1.29 -2.17 -2.35
H 1.26 2.83 2.00
C 1.89 -1.44 0.76
C 0.25 -3.40 -0.28
H 2.34 -1.59 1.74
H 0.64 -0.97 -1.36
O 2.91 1.79 0.75
C 0.53 -2.11 0.46
H -2.85 -2.32 -1.55
C 0.18 -0.88 -0.37
H 0.52 -4.28 0.31
H -1.50 -4.32 -1.15
C -1.19 3.41 -0.21
H 0.70 0.30 1.43
H -2.99 4.41 0.43
C -1.78 -2.22 -1.38
H 2.63 -1.62 -0.03
C 0.03 2.93 0.22
S -1.57 -0.59 -0.57

Rotational constants (GHz): 0.347, 0.196, 0.162

### O=S(=O)(Nc1cnncc1Br)[C@@H]1C[C@H]2CCCS[C@H]21, C11H14BrN3O2S2

33
O=S(=O)(Nc1cnncc1Br)[C@@H]1C[C@H]2CCCS[C@H]21
H -1.49 -0.89 -3.09
H -2.47 0.80 -0.76
C -1.84 -1.67 -1.00
C 2.72 0.41 1.98
H 0.55 -1.44 -1.90
Br 4.22 0.05 0.90
S 1.05 0.80 -1.45
N 0.61 1.05 3.59
N 1.65 1.88 3.53
C -1.37 1.95 -2.19
H 3.51 2.25 2.76
H -1.02 1.88 -3.22
C -0.66 -1.18 -0.14
H 2.38 -1.72 0.60
C -2.18 0.72 -1.82
O -0.52 -2.75 1.92
C -1.44 -0.60 -2.04
S 0.24 -2.40 0.76
O 0.72 -3.39 -0.14
H -2.00 2.83 -2.11
H -1.66 -2.68 -1.36
N 1.61 -1.61 1.25
C 1.63 -0.45 2.01
C 0.60 -0.07 2.88
C -0.02 -0.64 -1.43
H 0.37 3.03 -1.47
H -0.52 2.17 -0.21
H -2.83 -1.60 -0.56
H -0.27 -0.70 3.01
H -0.94 -0.40 0.57
C 2.68 1.56 2.76
H -3.12 0.69 -2.38
C -0.18 2.12 -1.25

Rotational constants (GHz): 0.346, 0.205, 0.184

### COC(=O)[C@@]12CCN[C@@H]1[C@@H](N(C)C)C[C@@H]1CCCC[C@H]12, C16H28N2O2

48
COC(=O)[C@@]12CCN[C@@H]1[C@@H](N(C)C)C[C@@H]1CCCC[C@H]12
H -2.56 -2.66 -0.91
C 2.79 -0.66 2.18
C 3.01 0.84 2.04
H -1.27 2.98 -2.46
O -1.77 -1.13 2.43
H -3.62 -0.37 3.00
H 0.97 2.44 -3.41
H -2.22 0.40 3.76
H 1.18 -2.11 2.13
C 0.49 1.54 -3.81
H 4.07 1.07 2.08
H 2.54 1.35 2.88
H -2.09 2.16 -3.80
H 0.74 -0.58 2.86
H -1.30 -3.78 -1.47
H -2.39 1.65 -2.13
H -1.22 -2.98 1.12
C 0.25 1.60 -0.62
N -0.89 -1.76 -1.90
C -1.63 -0.39 1.31
H 0.41 1.42 1.52
H 3.17 -1.01 3.15
C 2.40 1.37 0.75
H 0.90 0.02 -1.92
H 2.51 2.46 0.70
C -1.48 -2.79 -1.06
H 1.25 0.77 -3.96
H -1.99 -0.12 -1.11
H 2.93 0.96 -0.12
H -2.67 -1.27 4.23
C -1.63 2.00 -2.82
H 0.06 1.80 -4.78
C 0.92 1.01 0.64
C -0.04 0.53 -1.67
H 0.89 2.38 -1.04
H -1.36 -1.64 -2.79
C 0.78 -0.52 0.71
C -0.64 -1.00 0.33
N -0.56 1.02 -2.95
C 1.31 -1.03 2.04
C -2.63 -0.55 3.42
H 1.42 -0.95 -0.07
H 3.36 -1.19 1.41
H 0.27 -2.95 0.17
C -0.74 -2.54 0.25
C -0.98 -0.53 -1.12
O -2.22 0.65 1.15
H -0.69 2.07 -0.34

Rotational constants (GHz): 0.412, 0.315, 0.244

### COC(=O)[C@@]12CCN[C@@H]1[C@@H](N(C)C)C[C@H]1CCCC[C@@H]12, C16H28N2O2

48
COC(=O)[C@@]12CCN[C@@H]1[C@@H](N(C)C)C[C@H]1CCCC[C@@H]12
H 1.36 1.40 0.35
C -2.30 -0.10 -1.48
H -2.76 0.06 1.82
H 3.65 -1.72 3.08
C 2.70 -1.80 2.55
C -1.21 -0.88 0.66
C 2.40 0.55 2.78
H 2.58 -0.55 -2.94
H 3.37 0.63 3.27
H -1.41 1.14 0.02
C 1.26 -0.65 0.97
C -3.67 -0.14 -0.81
H -1.04 -1.86 0.21
C 0.10 3.89 -2.02
O 0.09 2.68 -1.25
C 0.19 1.56 -1.99
H 1.64 0.42 3.56
H -0.26 0.38 2.11
H -2.28 0.65 -2.26
H 3.32 0.05 -0.45
H -2.11 -1.06 -1.96
C 1.35 0.42 -0.12
H -4.44 -0.36 -1.54
C -2.58 -0.91 1.33
H 0.03 4.69 -1.29
H 0.28 -1.81 -1.55
H -0.75 3.91 -2.70
H 1.35 -1.63 0.48
C -1.19 0.17 -0.46
N 2.44 -0.56 1.84
H 0.25 -0.80 -3.00
H 2.77 -2.62 1.84
H -3.89 0.85 -0.40
O 0.24 1.58 -3.20
H -2.59 -1.66 2.11
H 1.93 -2.05 3.29
C -3.70 -1.17 0.32
N 2.50 0.27 -1.00
H 1.02 3.96 -2.59
C -0.10 -0.60 1.67
C 2.18 -0.81 -1.96
C 0.19 0.31 -1.12
H 2.21 1.49 2.26
H -0.14 -1.33 2.48
H -4.67 -1.16 0.82
H 2.60 -1.77 -1.66
H -3.57 -2.17 -0.10
C 0.64 -0.88 -1.99

Rotational constants (GHz): 0.392, 0.329, 0.229